**Computed reaction thermochemistry (isolated molecules, 298.15 K, ±0.6 kcal/mol)**

reaction: type; reaction enthalpy (kcal/mol); ΔG (kcal/mol)
NC1COC(=O)C1 + ClCl = NC1CC(=O)OC1Cl + Cl: chlorination of a saturated carbon; -32.2; -31.4
NC1COC(=O)C1 + ClCl = NC1(Cl)COC(=O)C1 + Cl: chlorination of a saturated carbon; -34.1; -33.3
NCC1COC(=O)C1 + ClCl = NCC1CC(=O)OC1Cl + Cl: chlorination of a saturated carbon; -31.6; -30.8
NCC1COC(=O)C1 + C = CC1COC(=O)C1 + CN: exchange of groups with methane; 5.0; 3.1